**Reaction enthalpies from bond strengths (computed, gas phase, 298.15 K, bond dissociation enthalpies in kJ/mol, machine-learned potential, ±2 kJ/mol)**

CC(=O)OCOC=O + OO -> CC(=O)OO + O=COCO; broken O-C in CC(=O)OCOC=O 373.6, O-O in OO 209.5; formed O-O in CC(=O)OO 191.6, C-O in O=COCO 420.0; ΔH 583.1 - 611.6 = -28.5 kJ/mol